Reaction enthalpies from bond strengths, calculated (isolated molecules, 298.15 K, bond dissociation enthalpies in kcal/mol, machine-learned potential, ±0.5 kcal/mol)

FC(F)(F)N1CC1 + chloromethane (CCl) -> fluoromethane (CF) + FC(F)(Cl)N1CC1; broken F-C in FC(F)(F)N1CC1 125.8, C-Cl in chloromethane (CCl) 83.6; formed F-C in fluoromethane (CF) 110.3, C-Cl in FC(F)(Cl)N1CC1 84.7; ΔH 209.4 - 195.0 = 14.4 kcal/mol

FC(F)(F)ON1CC1 + methane (C) -> CC1CN1OC(F)(F)F + hydrogen ([H][H]); broken C-H in FC(F)(F)ON1CC1 105.8, C-H in methane (C) 104.7; formed C-C in CC1CN1OC(F)(F)F 98.0, H-H in hydrogen ([H][H]) 104.1; ΔH 210.5 - 202.1 = 8.4 kcal/mol